## Conformers, calculated (gas phase, atoms numbered as in the SMILES, hydrogens last, machine-learned potential, ±0.1 kcal/mol)

### CO[C@]1(Cc2ccccc2C)C[C@H]1C[C@@H]1CCC[C@H](NN)CC1

conformer	shape	relative energy (kcal/mol)
1	C1-O2-C3-C4 66°; O2-C3-C4-C5 68°; C3-C4-C5-C6 -42°; C12-C13-C14-C15 -171°; C13-C14-C15-C16 67°	0.00
2	C1-O2-C3-C4 67°; O2-C3-C4-C5 64°; C3-C4-C5-C6 0°; C12-C13-C14-C15 -94°; C13-C14-C15-C16 -165°	1.07
3	C1-O2-C3-C4 96°; O2-C3-C4-C5 -61°; C3-C4-C5-C6 -83°; C12-C13-C14-C15 -99°; C13-C14-C15-C16 56°	1.27
4	C1-O2-C3-C4 95°; O2-C3-C4-C5 -62°; C3-C4-C5-C6 -84°; C12-C13-C14-C15 -100°; C13-C14-C15-C16 -177°	1.37
5	C1-O2-C3-C4 -77°; O2-C3-C4-C5 -74°; C3-C4-C5-C6 -91°; C12-C13-C14-C15 -97°; C13-C14-C15-C16 -169°	3.18

### CO[C@]1(Cc2ccccc2C)C[C@H]1C[C@@H]1CCC[C@@H](NN)CC1

conformer	shape	relative energy (kcal/mol)
1	C1-O2-C3-C4 92°; O2-C3-C4-C5 -49°; C3-C4-C5-C6 94°; C12-C13-C14-C15 -86°; C13-C14-C15-C16 -69°	0.00
2	C1-O2-C3-C4 -73°; O2-C3-C4-C5 -69°; C3-C4-C5-C6 72°; C12-C13-C14-C15 149°; C13-C14-C15-C16 -174°	0.84
3	C1-O2-C3-C4 95°; O2-C3-C4-C5 -61°; C3-C4-C5-C6 -83°; C12-C13-C14-C15 -98°; C13-C14-C15-C16 -173°	0.95
4	C1-O2-C3-C4 68°; O2-C3-C4-C5 66°; C3-C4-C5-C6 -2°; C12-C13-C14-C15 -88°; C13-C14-C15-C16 65°	1.19
5	C1-O2-C3-C4 -75°; O2-C3-C4-C5 -49°; C3-C4-C5-C6 96°; C12-C13-C14-C15 -98°; C13-C14-C15-C16 -167°	2.09

### CC[C@H](CO)NNc1cc(S(N)(=O)=O)c(CCO)cn1

conformer	shape	relative energy (kcal/mol)
1	C1-C2-C3-C4 -179°; C2-C3-C4-O5 -176°; C3-C4-O5-H29 -20°; C2-C3-N6-N7 -98°; C3-N6-N7-C8 -81°; hydrogen bond O5-H···N20 2.01 Å; hydrogen bond N6-H···O5 2.27 Å	0.00
2	C1-C2-C3-C4 52°; C2-C3-C4-O5 174°; C3-C4-O5-H29 173°; C2-C3-N6-N7 -73°; C3-N6-N7-C8 138°	1.54
3	C1-C2-C3-C4 -59°; C2-C3-C4-O5 -169°; C3-C4-O5-H29 -173°; C2-C3-N6-N7 78°; C3-N6-N7-C8 -97°	1.80
4	C1-C2-C3-C4 58°; C2-C3-C4-O5 60°; C3-C4-O5-H29 174°; C2-C3-N6-N7 -159°; C3-N6-N7-C8 91°	3.08
5	C1-C2-C3-C4 -178°; C2-C3-C4-O5 57°; C3-C4-O5-H29 81°; C2-C3-N6-N7 -90°; C3-N6-N7-C8 -87°	4.14

### CC#CCNC(=O)C[C@H]1CO1

conformer	shape	relative energy (kcal/mol)
1	C3-C4-N5-C6 -87°; C4-N5-C6-O7 -12°; N5-C6-C8-C9 -58°; C6-C8-C9-C10 -18°; hydrogen bond N5-H···O11 2.07 Å	0.00
2	C3-C4-N5-C6 -89°; C4-N5-C6-O7 -13°; N5-C6-C8-C9 -60°; C6-C8-C9-C10 -16°; hydrogen bond N5-H···O11 2.08 Å	0.00
3	C3-C4-N5-C6 -178°; C4-N5-C6-O7 1°; N5-C6-C8-C9 49°; C6-C8-C9-C10 -141°; hydrogen bond N5-H···O11 2.15 Å	0.24
4	C3-C4-N5-C6 -161°; C4-N5-C6-O7 0°; N5-C6-C8-C9 51°; C6-C8-C9-C10 -141°; hydrogen bond N5-H···O11 2.15 Å	0.32
5	C3-C4-N5-C6 179°; C4-N5-C6-O7 -5°; N5-C6-C8-C9 -58°; C6-C8-C9-C10 -19°; hydrogen bond N5-H···O11 2.13 Å	0.58